**Conformers (calculated, isolated molecules, atoms numbered as in the SMILES, hydrogens last, from a machine-learned potential, ±0.1 kcal/mol)**

CCO[C@H]1CNC[C@H](CCO)[C@@](NC)(NN)c2c(NN)cccc21:

conformer,shape,ΔE (kcal/mol)
1,C1-C2-O3-C4 179°; C2-O3-C4-C5 161°; C7-C8-C9-C10 109°; C8-C9-C10-O11 -54°; C9-C10-O11-H41 -63°,0.00
2,C1-C2-O3-C4 84°; C2-O3-C4-C5 84°; C7-C8-C9-C10 119°; C8-C9-C10-O11 68°; C9-C10-O11-H41 -67°; hydrogen bond N16-H···O11 2.19 Å; hydrogen bond N16-H···N13 2.16 Å,0.75
3,C1-C2-O3-C4 -115°; C2-O3-C4-C5 75°; C7-C8-C9-C10 -52°; C8-C9-C10-O11 -71°; C9-C10-O11-H41 48°; hydrogen bond O11-H···N13 1.91 Å,1.33
4,C1-C2-O3-C4 175°; C2-O3-C4-C5 75°; C7-C8-C9-C10 57°; C8-C9-C10-O11 166°; C9-C10-O11-H41 175°,2.84
5,C1-C2-O3-C4 -179°; C2-O3-C4-C5 85°; C7-C8-C9-C10 54°; C8-C9-C10-O11 56°; C9-C10-O11-H41 61°,5.97

CCO[C@H]1CNC[C@@H](CCO)[C@](NC)(NN)c2c(NN)cccc21:

conformer,shape,ΔE (kcal/mol)
1,C1-C2-O3-C4 74°; C2-O3-C4-C5 144°; C7-C8-C9-C10 -142°; C8-C9-C10-O11 172°; C9-C10-O11-H41 -54°; hydrogen bond N19-H···N13 1.84 Å,0.00
2,C1-C2-O3-C4 -78°; C2-O3-C4-C5 161°; C7-C8-C9-C10 -54°; C8-C9-C10-O11 -168°; C9-C10-O11-H41 -55°; hydrogen bond N19-H···N13 1.83 Å,1.63
3,C1-C2-O3-C4 178°; C2-O3-C4-C5 157°; C7-C8-C9-C10 -152°; C8-C9-C10-O11 46°; C9-C10-O11-H41 68°; hydrogen bond N16-H···O11 2.28 Å; hydrogen bond N19-H···N13 1.96 Å,3.21
4,C1-C2-O3-C4 83°; C2-O3-C4-C5 95°; C7-C8-C9-C10 -51°; C8-C9-C10-O11 -53°; C9-C10-O11-H41 -61°; hydrogen bond N19-H···N13 1.83 Å,7.65

NN(CCS(=O)(=O)Nc1ccccc1)c1ccccn1:

conformer,shape,ΔE (kcal/mol)
1,H21-N1-N2-C3 119°; N1-N2-C3-C4 79°; N2-C3-C4-S5 74°; C3-C4-S5-O6 177°; C4-S5-N8-C9 -52°,0.00
2,H21-N1-N2-C3 -41°; N1-N2-C3-C4 -75°; N2-C3-C4-S5 -83°; C3-C4-S5-O6 171°; C4-S5-N8-C9 59°; hydrogen bond N8-H···N20 2.14 Å,0.61
3,H21-N1-N2-C3 176°; N1-N2-C3-C4 -81°; N2-C3-C4-S5 78°; C3-C4-S5-O6 165°; C4-S5-N8-C9 -61°; hydrogen bond N1-H···N20 2.03 Å,1.91
4,H21-N1-N2-C3 -53°; N1-N2-C3-C4 -120°; N2-C3-C4-S5 65°; C3-C4-S5-O6 5°; C4-S5-N8-C9 62°; hydrogen bond N1-H···O6 2.22 Å,2.21

NC(=O)[C@H]1C[C@H]2CCCO[C@H]2C1:

conformer,shape,ΔE (kcal/mol)
1,H13-N1-C2-O3 4°; N1-C2-C4-C5 -67°; C5 on C6 axial; C12 on C11 equatorial; hydrogen bond N1-H···O10 2.03 Å,0.00
2,H13-N1-C2-O3 -12°; N1-C2-C4-C5 176°; C5 on C6 axial; C12 on C11 equatorial,3.59
3,H13-N1-C2-O3 165°; N1-C2-C4-C5 45°; C5 on C6 axial; C12 on C11 equatorial,3.67
4,H13-N1-C2-O3 5°; N1-C2-C4-C5 93°; C5 on C6 equatorial; C12 on C11 axial,4.44
5,H13-N1-C2-O3 -178°; N1-C2-C4-C5 138°; C5 on C6 equatorial; C12 on C11 axial,4.62